# Calculated enthalpies of isomers (gas phase, 298.15 K)

## C10H16N6O (±0.012 eV)

isomer,ΔH relative to the lowest isomer listed (eV)
NN[C@@H]1N[C@@H]2C[C@H](/N=C\n3ccnc3)[C@H]2[C@@H]1O,1.029
NN[C@@H]1N[C@@H]2C[C@@H](/N=C\n3ccnc3)[C@@H]2[C@H]1O,0.153
NN[C@@H]1N[C@@H]2C[C@@H](/N=C\n3ccnc3)[C@@H]2[C@@H]1O,0.128
NN[C@@H]1N[C@@H]2C[C@@H](/N=C/n3ccnc3)[C@@H]2[C@@H]1O,0.000

## C10H11NOS (±0.01 eV)

isomer,ΔH relative to the lowest isomer listed (eV)
C[S@@](=O)[C@@H]1C=C(c2ccncc2)C1,0.002
C[S@@](=O)[C@H]1C=C(c2ccncc2)C1,0.000

## C9H16N2O4S (±0.03 eV)

isomer,ΔH relative to the lowest isomer listed (eV)
CC(C)(C)CCOc1onnc1S(C)(=O)=O,3.385
NC(=O)[C@@H]1CC[C@@](C=O)(C[C@H](O)NO)SC1,1.749
CN[C@@H]1NC[C@@](C=O)(C(=O)OC)C[C@H](O)S1,1.538
CO[C@@H]1C[C@@H](C(N)=O)S[C@H](NC(C)=O)[C@@H]1O,0.000